**Conformers (computed, isolated molecules, atoms numbered as in the SMILES, hydrogens last, from a machine-learned potential, ±0.4 kJ/mol)**

O/N=C/c1cnc(C(F)F)nn1

conformer: shape | ΔE (kJ/mol)
- 1: H13-O1-N2-C3 180°; N2-C3-C4-C5 0°; N6-C7-C8-F9 59° | 0.00
- 2: H13-O1-N2-C3 180°; N2-C3-C4-C5 0°; N6-C7-C8-F9 -120° | 5.10
- 3: H13-O1-N2-C3 180°; N2-C3-C4-C5 -180°; N6-C7-C8-F9 59° | 18.63
- 4: H13-O1-N2-C3 -180°; N2-C3-C4-C5 -179°; N6-C7-C8-F9 120° | 23.40

16
O/N=C/c1cnc(C(F)F)nn1 conformer 1, 0.00 kJ/mol
O -1.7732 1.4501 -3.6651
N -0.9989 0.7487 -2.7573
C -1.2510 1.1213 -1.5623
C -0.5271 0.4908 -0.4604
C 0.4424 -0.5146 -0.6485
N 1.0624 -1.0466 0.3801
C 0.6893 -0.5508 1.5710
C 1.3616 -1.1140 2.7957
F 2.6971 -0.9182 2.7114
F 1.1483 -2.4478 2.8592
N -0.2106 0.3883 1.8018
N -0.8395 0.9268 0.7539
H -1.4982 1.0885 -4.5115
H -1.9818 1.8889 -1.3301
H 0.6921 -0.8644 -1.6406
H 0.9872 -0.6470 3.7028

16
O/N=C/c1cnc(C(F)F)nn1 conformer 2, 5.10 kJ/mol
O 1.1352 -0.5865 -4.1357
N 1.1944 -0.4341 -2.7609
C 0.0272 -0.2569 -2.2742
C -0.1175 -0.0772 -0.8311
C 0.9635 -0.0877 0.0626
N 0.7619 0.0780 1.3557
C -0.5201 0.2476 1.7045
C -0.7900 0.4348 3.1775
F -1.6138 -0.5389 3.6237
F -1.4028 1.6200 3.3899
N -1.5732 0.2684 0.9007
N -1.3662 0.1021 -0.4008
H 2.0553 -0.7103 -4.3813
H -0.8660 -0.2350 -2.8896
H 1.9759 -0.2303 -0.2881
H 0.1361 0.4060 3.7472

16
O/N=C/c1cnc(C(F)F)nn1 conformer 3, 18.63 kJ/mol
O 1.8478 -3.6742 1.4709
N 1.3361 -2.3873 1.5098
C 0.9165 -2.0453 0.3533
C 0.3261 -0.7243 0.1293
C -0.1276 -0.3815 -1.1537
N -0.6649 0.7962 -1.3976
C -0.7280 1.5973 -0.3296
C -1.3295 2.9653 -0.5198
F -2.5975 2.8447 -0.9742
F -0.6257 3.6455 -1.4530
N -0.3161 1.3252 0.9021
N 0.2261 0.1359 1.1428
H 2.1287 -3.8190 2.3780
H 0.9886 -2.7286 -0.4887
H -0.0474 -1.0792 -1.9786
H -1.3331 3.5293 0.4092

16
O/N=C/c1cnc(C(F)F)nn1 conformer 4, 23.40 kJ/mol
O -4.1770 -1.2122 -0.3203
N -2.8269 -1.2990 -0.0206
C -2.2325 -0.2185 -0.3515
C -0.7939 -0.0576 -0.1356
C -0.1707 1.1400 -0.4921
N 1.1284 1.3157 -0.3077
C 1.7508 0.2686 0.2322
C 3.2345 0.4142 0.4637
F 3.5145 0.2621 1.7768
F 3.9039 -0.5448 -0.2127
N 1.2055 -0.8933 0.5889
N -0.0914 -1.0631 0.4027
H -4.5136 -2.0647 -0.0328
H -2.7841 0.6045 -0.7986
H -0.7316 1.9573 -0.9284
H 3.5840 1.3908 0.1361

N[C@@H](NC(=O)[C@@]12CCCC[C@@H]1CCN2)n1ccnc1

- 1: H20-N1-C2-N3 67°; N1-C2-N3-C4 -137°; C2-N3-C4-O5 4°; N3-C4-C6-C7 106°; N1-C2-N15-C16 -167°; C4 on C6 equatorial; N14 on C6 axial; C12 on C11 equatorial; hydrogen bond N3-H···N14 2.09 Å | 0.00
- 2: H20-N1-C2-N3 173°; N1-C2-N3-C4 -160°; C2-N3-C4-O5 0°; N3-C4-C6-C7 103°; N1-C2-N15-C16 -59°; C4 on C6 equatorial; N14 on C6 axial; C12 on C11 equatorial | 1.34
- 3: H20-N1-C2-N3 59°; N1-C2-N3-C4 -70°; C2-N3-C4-O5 -1°; N3-C4-C6-C7 83°; N1-C2-N15-C16 151°; C4 on C6 axial; N14 on C6 equatorial; C12 on C11 axial | 12.45
- 4: H20-N1-C2-N3 179°; N1-C2-N3-C4 -159°; C2-N3-C4-O5 14°; N3-C4-C6-C7 -49°; N1-C2-N15-C16 157°; C4 on C6 axial; N14 on C6 equatorial; C12 on C11 axial; hydrogen bond N14-H···O5 2.09 Å | 19.43

N[C@@H](NC(=O)[C@]12CCCC[C@@H]1CCN2)n1ccnc1

- 1: H20-N1-C2-N3 58°; N1-C2-N3-C4 -158°; C2-N3-C4-O5 16°; N3-C4-C6-C7 -96°; N1-C2-N15-C16 -41°; C4 on C6 axial; N14 on C6 equatorial; C12 on C11 equatorial; hydrogen bond N3-H···N14 2.07 Å | 0.00
- 2: H20-N1-C2-N3 -47°; N1-C2-N3-C4 -155°; C2-N3-C4-O5 16°; N3-C4-C6-C7 -98°; N1-C2-N15-C16 -33°; C4 on C6 axial; N14 on C6 equatorial; C12 on C11 equatorial; hydrogen bond N3-H···N14 2.03 Å | 11.77
- 3: H20-N1-C2-N3 170°; N1-C2-N3-C4 -161°; C2-N3-C4-O5 -5°; N3-C4-C6-C7 -112°; N1-C2-N15-C16 93°; C4 on C6 axial; N14 on C6 equatorial; C12 on C11 equatorial | 12.50
- 4: H20-N1-C2-N3 60°; N1-C2-N3-C4 -162°; C2-N3-C4-O5 17°; N3-C4-C6-C7 -47°; N1-C2-N15-C16 155°; C4 on C6 axial; N14 on C6 equatorial; C12 on C11 equatorial | 18.88

N[C@@H](NC(=O)[C@]12CCCC[C@H]1CCN2)n1ccnc1

- 1: H20-N1-C2-N3 -57°; N1-C2-N3-C4 -64°; C2-N3-C4-O5 4°; N3-C4-C6-C7 -105°; N1-C2-N15-C16 -66°; C4 on C6 equatorial; N14 on C6 axial; C12 on C11 equatorial | 0.00
- 2: H20-N1-C2-N3 -175°; N1-C2-N3-C4 53°; C2-N3-C4-O5 -6°; N3-C4-C6-C7 -107°; N1-C2-N15-C16 131°; C4 on C6 equatorial; N14 on C6 axial; C12 on C11 equatorial; hydrogen bond N1-H···O5 2.12 Å; hydrogen bond N3-H···N14 2.07 Å | 0.54
- 3: H20-N1-C2-N3 -180°; N1-C2-N3-C4 -157°; C2-N3-C4-O5 13°; N3-C4-C6-C7 -105°; N1-C2-N15-C16 -48°; C4 on C6 equatorial; N14 on C6 axial; C12 on C11 equatorial; hydrogen bond N3-H···N14 2.07 Å | 0.92
- 4: H20-N1-C2-N3 -49°; N1-C2-N3-C4 52°; C2-N3-C4-O5 -5°; N3-C4-C6-C7 -123°; N1-C2-N15-C16 -163°; C4 on C6 axial; N14 on C6 equatorial; C12 on C11 axial; hydrogen bond N1-H···O5 2.17 Å; hydrogen bond N3-H···N14 2.07 Å | 9.69